Tautomeric equilibria (calculated, gas phase, 298.15 K, ±0.03 eV):

{"tautomer_a": "S=C1C=NC=C(Br)C1", "tautomer_b": "Sc1cncc(Br)c1", "delta_h_a_to_b_ev": -1.141, "delta_g_a_to_b_ev": -1.141}
{"tautomer_a": "COC(=O)c1ccc2[nH]c(CN)nc2c1", "tautomer_b": "COC(=O)c1ccc2nc(CN)[nH]c2c1", "delta_h_a_to_b_ev": -0.005, "delta_g_a_to_b_ev": -0.004}
{"tautomer_a": "COC(=O)C1C=CC2=NC(CN)=NC2=C1", "tautomer_b": "COC(=O)c1ccc2nc(CN)[nH]c2c1", "delta_h_a_to_b_ev": -1.637, "delta_g_a_to_b_ev": -1.600}
{"tautomer_a": "COC(O)=c1ccc2c(c1)N=C(CN)N=2", "tautomer_b": "COC(=O)c1ccc2nc(CN)[nH]c2c1", "delta_h_a_to_b_ev": -1.894, "delta_g_a_to_b_ev": -1.876}